Computed acidities (gas phase, 298.15 K, ±2 kJ/mol)

**Cc1cc2ccc(CO)cc2o1**

{"ion_formed": "Cc1cc2ccc(C[O-])cc2o1", "atom": "O", "deprotonation_enthalpy_kj_per_mol": 1542.9}

**C=CC1CCC(C(N)=O)C1**

{"ion_formed": "C=CC1CCC(C([NH-])=O)C1", "atom": "N", "deprotonation_enthalpy_kj_per_mol": 1497.7}
{"ion_formed": "C=CC1CC[C-](C(N)=O)C1", "atom": "C", "deprotonation_enthalpy_kj_per_mol": 1559.5}

**CCCC(=O)CS(C)(=O)=O**

{"ion_formed": "CCCC(=O)[CH-]S(C)(=O)=O", "atom": "C", "deprotonation_enthalpy_kj_per_mol": 1419.3}
{"ion_formed": "CC[CH-]C(=O)CS(C)(=O)=O", "atom": "C", "deprotonation_enthalpy_kj_per_mol": 1461.5}
{"ion_formed": "[CH2-]S(=O)(=O)CC(=O)CCC", "atom": "C", "deprotonation_enthalpy_kj_per_mol": 1507.7}